## Enthalpies of isomers of C6H13O2PS (calculated, gas phase, 298.15 K, ±0.8 kJ/mol)

isomer: ΔH relative to the lowest isomer listed (kJ/mol)
CP(C)/C=C/[C@@H](O)[S@](C)=O: 0
CP(C)/C=C\[C@@H](O)[S@](C)=O: 3
CP(C)/C=C/[C@@H](O)[S@@](C)=O: 3
CP(C)/C=C\[C@@H](O)[S@@](C)=O: 4